Calculated positions (Å), relaxed molecules. Atoms in the order of the SMILES, hydrogens last

## C(=C(/c1ccccc1)C1CC1)/C1CCC1

Double bond: C1=C2
Aromatic bonds: C3:C4, C3:C8, C4:C5, C5:C6, C6:C7, C7:C8

C1: at (1.150, 0.363, 0.285)
C2: at (-0.063, 0.602, 0.805)
C3: at (-1.255, -0.206, 0.441)
C4: at (-1.993, -0.873, 1.422)
C5: at (-3.109, -1.629, 1.081)
C6: at (-3.515, -1.716, -0.247)
C7: at (-2.798, -1.045, -1.230)
C8: at (-1.677, -0.297, -0.887)
C9: at (-0.323, 1.710, 1.768)
C10: at (-0.817, 3.035, 1.246)
C11: at (0.557, 2.919, 1.849)
C12: at (1.511, -0.722, -0.664)
C13: at (2.867, -1.448, -0.464)
C14: at (3.011, -1.511, -2.000)
C15: at (2.006, -0.344, -2.087)
H16: at (1.970, 1.006, 0.590)
H17: at (-1.679, -0.817, 2.455)
H18: at (-3.658, -2.152, 1.850)
H19: at (-4.385, -2.301, -0.511)
H20: at (-3.111, -1.100, -2.263)
H21: at (-1.120, 0.228, -1.652)
H22: at (-0.778, 1.396, 2.699)
H23: at (-1.583, 3.554, 1.803)
H24: at (-0.874, 3.141, 0.173)
H25: at (0.723, 3.354, 2.823)
H26: at (1.397, 2.983, 1.176)
H27: at (0.711, -1.457, -0.744)
H28: at (3.601, -0.767, -0.031)
H29: at (2.865, -2.378, 0.099)
H30: at (2.582, -2.430, -2.396)
H31: at (4.001, -1.367, -2.426)
H32: at (1.271, -0.348, -2.891)
H33: at (2.517, 0.619, -2.072)

## Cc1ccc(CSCc2ccncc2)cc1

Aromatic bonds: C2:C3, C2:C16, C3:C4, C4:C5, C5:C15, C9:C10, C9:C14, C10:C11, C11:N12, N12:C13, C13:C14, C15:C16

C1: at (-4.274, -1.390, -1.145)
C2: at (-2.902, -0.782, -1.218)
C3: at (-1.768, -1.530, -0.915)
C4: at (-0.494, -0.975, -1.017)
C5: at (-0.324, 0.345, -1.424)
C6: at (1.055, 0.934, -1.539)
S7: at (1.289, 2.462, -0.596)
C8: at (0.905, 1.850, 1.063)
C9: at (1.831, 0.767, 1.535)
C10: at (1.343, -0.472, 1.933)
C11: at (2.236, -1.451, 2.357)
N12: at (3.558, -1.278, 2.411)
C13: at (4.019, -0.081, 2.030)
C14: at (3.211, 0.956, 1.587)
C15: at (-1.459, 1.100, -1.721)
C16: at (-2.726, 0.543, -1.620)
H17: at (-5.023, -0.639, -0.900)
H18: at (-4.550, -1.832, -2.103)
H19: at (-4.317, -2.176, -0.393)
H20: at (-1.876, -2.559, -0.596)
H21: at (0.374, -1.573, -0.775)
H22: at (1.805, 0.205, -1.231)
H23: at (1.273, 1.221, -2.569)
H24: at (0.983, 2.729, 1.704)
H25: at (-0.129, 1.504, 1.088)
H26: at (0.281, -0.680, 1.906)
H27: at (1.871, -2.422, 2.666)
H28: at (5.092, 0.050, 2.080)
H29: at (3.649, 1.893, 1.273)
H30: at (-1.344, 2.135, -2.017)
H31: at (-3.594, 1.147, -1.854)